Interaction energies, computed (gas phase, molecules kept rigid in the shapes that they have in contact, zero with the same shapes far apart, ±0.1 kcal/mol)

O[C@@H](Cl)CF and C (methane), H···C

distance (Å)  interaction energy (kcal/mol)
2.07          -0.5
2.27          -1.6
2.47          -1.9
2.67          -1.7
2.87          -1.5
3.17          -1.1
3.47          -0.7
3.97          -0.4
4.47          -0.2
5.47          -0.1
6.47          0.0
8.47          0.0

CCCN(C)C and F (hydrogen fluoride), N···H

distance (Å)  interaction energy (kcal/mol)
1.20          -3.2
1.40          -14.4
1.60          -16.7
1.80          -15.5
2.00          -13.3
2.30          -9.7
2.60          -6.9
3.10          -3.9
3.60          -2.3
4.60          -0.9
5.60          -0.4
7.60          -0.1

CSCSC and CS (methanethiol), S···S

distance (Å)  interaction energy (kcal/mol)
3.45          -2.4
3.65          -4.1
3.85          -4.5
4.05          -4.3
4.25          -3.8
4.55          -2.9
4.85          -2.2
5.35          -1.3
5.85          -0.8
6.85          -0.3
7.85          -0.1
9.85          0.0

S[C@@H]1CO1 and Br (hydrogen bromide), O···Br

distance (Å)  interaction energy (kcal/mol)
2.89          -2.6
3.09          -5.5
3.29          -6.2
3.49          -5.8
3.69          -5.0
3.99          -3.8
4.29          -2.8
4.79          -1.6
5.29          -0.9
6.29          -0.3
7.29          -0.1
9.29          0.0

CN(C)N1CC1 and CF (fluoromethane), N···C

distance (Å)  interaction energy (kcal/mol)
3.06          -1.2
3.26          -2.8
3.46          -3.2
3.66          -3.0
3.86          -2.6
4.16          -1.9
4.46          -1.4
4.96          -0.8
5.46          -0.5
6.46          -0.2
7.46          -0.1
9.46          0.0

S=CCBr and Fc1ccccc1 (fluorobenzene), Br···C

distance (Å)  interaction energy (kcal/mol)
3.40          -2.4
3.60          -4.4
3.80          -4.9
4.00          -4.6
4.20          -4.1
4.50          -3.2
4.80          -2.4
5.30          -1.5
5.80          -1.0
6.80          -0.4
7.80          -0.2
9.80          -0.1